Relaxed molecules: calculated positions (Å); atoms in the order of the SMILES, hydrogens last

21
C11H7NO2
N 4.292 -2.581 2.022
C 3.396 -2.153 1.425
C 2.287 -1.627 0.685
C 1.002 -2.127 0.907
C -0.065 -1.624 0.179
C 0.133 -0.628 -0.774
C -1.036 -0.077 -1.557
C -1.676 1.038 -0.862
C -2.186 1.955 -0.270
C -2.795 3.092 0.382
O -2.979 4.160 -0.141
O -3.134 2.814 1.653
C 1.417 -0.129 -0.984
C 2.493 -0.623 -0.262
H 0.851 -2.905 1.641
H -1.061 -2.011 0.352
H -0.703 0.257 -2.540
H -1.777 -0.861 -1.717
H -3.525 3.624 2.007
H 1.576 0.649 -1.719
H 3.489 -0.241 -0.427

Bonds of each atom but hydrogen, with their lengths:
N1: C2 1.159
C2: N1 1.159, C3 1.433
C3: C2 1.433, C4 1.397, C14 1.395
C4: C3 1.397, C5 1.386, H15 1.080
C5: C4 1.386, C6 1.393, H16 1.082
C6: C5 1.393, C7 1.511, C13 1.393
C7: C6 1.511, C8 1.461, H17 1.090, H18 1.091
C8: C7 1.461, C9 1.205
C9: C8 1.205, C10 1.445
C10: C9 1.445, O11 1.203, O12 1.344
O11: C10 1.203
O12: C10 1.344, H19 0.967
C13: C6 1.393, C14 1.387, H20 1.082
C14: C3 1.395, C13 1.387, H21 1.079

Double bond: C10=O11
Triple bonds: N1#C2, C8#C9
Aromatic bonds: C3:C4, C3:C14, C4:C5, C5:C6, C6:C13, C13:C14

SMILES: N#Cc1ccc(CC#CC(=O)O)cc1


16
C4H9NOS
C 2.232 -1.976 1.576
S 0.519 -1.472 1.337
C 0.798 0.175 0.823
C -0.149 0.927 0.259
O -1.411 0.461 0.072
C -2.116 1.106 -0.996
N -1.702 0.739 -2.311
H 2.209 -2.994 1.957
H 2.778 -1.961 0.636
H 2.724 -1.339 2.307
H 1.765 0.610 1.030
H 0.036 1.958 -0.024
H -2.013 2.187 -0.881
H -3.152 0.822 -0.848
H -0.748 1.016 -2.492
H -1.770 -0.260 -2.444

Bonds of each atom but hydrogen, with their lengths:
C1: S2 1.802, H8 1.087, H9 1.087, H10 1.087
S2: C1 1.802, C3 1.748
C3: S2 1.748, C4 1.334, H11 1.080
C4: C3 1.334, O5 1.358, H12 1.085
O5: C4 1.358, C6 1.433
C6: O5 1.433, N7 1.427, H13 1.092, H14 1.084
N7: C6 1.427, H15 1.010, H16 1.010

Double bond: C3=C4

C3=C4 Z: S2 and O5 on the same side

SMILES: CS/C=C\OCN